Geometry, calculated (gas phase, Å, at the energy minimum)

**C=C(CO/C=C/SC)c1ccc(OC)cc1, C13H16O2S**

32
C13H16O2S
C 1.2936 0.0563 -1.2526
H -3.6200 -1.3339 3.6622
C 1.5195 1.5437 1.0729
H -0.9056 -0.6166 -3.1770
H 5.7673 0.7147 1.3940
H -3.4875 -0.0530 2.4451
H -1.7707 2.5982 -0.9944
H 5.1857 0.8326 -0.2811
C -1.1346 0.6323 -1.4498
H -1.3418 -3.0955 -0.0695
C 2.5318 0.1610 -0.6221
H 4.8451 -0.6269 0.6815
H 3.3831 -0.3480 -1.0460
O -1.0663 -1.8238 -1.6015
H -2.5251 -0.6405 -2.4669
C 2.6468 0.9115 0.5438
C 0.3008 1.4358 0.4313
H -2.0501 -1.0053 2.8942
C -1.7339 -2.1761 -0.4811
H 1.2224 -0.5406 -2.1508
S -3.5504 -2.2649 1.4864
C -1.4571 -0.6144 -2.2373
O 3.7997 1.0763 1.2427
C -2.0054 1.6486 -1.4532
H -0.5702 1.9083 0.8645
H 1.6226 2.1011 1.9928
C 0.1654 0.7036 -0.7560
C 4.9587 0.4577 0.7183
H -3.1641 -0.6146 -0.2853
C -2.7661 -1.5452 0.0928
C -3.1258 -1.0358 2.7400
H -2.9681 1.5534 -1.9380

Rotational constants (GHz): 0.714, 0.241, 0.218

**C=C(CO/C=C\SC)c1ccc(OC)cc1, C13H16O2S**

32
C13H16O2S
H 2.2206 -2.4762 -0.2462
C -0.1017 -0.7440 -1.9886
H 1.6936 -0.2836 -4.0396
H 0.6559 -1.9489 1.5986
H 1.4481 1.2096 0.0299
S 1.4909 3.3354 1.1633
C 1.0498 -1.4814 -1.7300
H -2.6088 -1.1781 3.2466
O -1.2865 1.8183 1.3974
C -0.4734 1.8759 2.4847
C -2.2782 0.7969 1.4772
H 1.8213 2.5850 -1.0319
H 1.2302 2.5592 3.4320
H 0.8152 -1.7949 -4.3847
H -2.9216 0.9647 0.6155
H -0.3263 -0.3911 -2.9829
C 0.4289 -1.6274 0.5913
C 0.6994 2.5165 2.4921
H -1.8608 0.1325 -1.1653
C 1.3127 -1.9203 -0.4307
C -0.7388 -0.8914 0.3531
C -0.9766 -0.4502 -0.9453
C 1.7399 -1.3727 -3.9881
H -2.8772 0.9244 2.3826
C -1.6713 -0.5791 1.4561
H -0.8341 1.3756 3.3767
H -1.5670 -2.4609 2.4163
O 1.9766 -1.8130 -2.6649
H 0.1393 2.2683 -0.5389
H 2.5803 -1.7273 -4.5749
C -1.9579 -1.4532 2.4278
C 1.1776 2.2312 -0.2291

Rotational constants (GHz): 0.615, 0.334, 0.250

**C=C(CO/C=C/[N+](=O)[O-])N(C)C, C7H12N2O3**

24
C7H12N2O3
H 1.2135 -2.2464 0.0825
H -0.8268 0.5249 0.8963
C 1.4889 1.7190 0.7175
H -1.4193 -1.0753 -2.9441
C 0.2516 -2.0818 0.5806
N 1.4793 3.6321 2.1537
H -0.8090 1.5597 -0.5501
H -1.2032 0.7255 -2.6096
H -1.2066 -3.7891 -0.6085
C -1.1495 -2.8898 -1.2164
H 2.5680 1.7403 0.7515
C 0.7750 2.6321 1.3910
N -0.8127 -1.7724 -0.3620
C -0.7926 -0.5263 -0.9802
O 2.7033 3.6100 2.1909
O 0.7786 4.4573 2.7285
H 0.3763 -1.2804 1.3019
C -0.4251 0.6383 -0.1133
H -0.0212 -2.9843 1.1229
H -0.2924 2.7360 1.4412
C -1.1558 -0.2915 -2.2533
O 1.0077 0.7324 -0.0329
H -2.1201 -2.7220 -1.6786
H -0.4077 -3.0481 -2.0097

Rotational constants (GHz): 2.597, 0.341, 0.325

**C=C(CO/C=C\[N+](=O)[O-])N(C)C, C7H12N2O3**

24
C7H12N2O3
N -0.5224 -1.2186 -0.2670
H -1.8370 -0.9562 -1.8481
N -0.7857 3.7014 -0.1203
C -0.2808 2.8514 0.9199
C 0.7665 -1.0718 0.2134
H 0.7547 1.1856 1.6002
H 1.8435 -0.1663 -1.4238
H -2.3040 -2.2578 -0.0971
C -0.7628 -0.9711 -1.6805
C -1.2859 -2.3182 0.2783
O 0.8649 1.2863 -0.4539
H 2.4946 0.1703 0.1852
H -1.3128 -2.2455 1.3640
H -0.3719 -0.0003 -1.9698
O -0.6223 3.3801 -1.2901
C 0.4567 1.7501 0.7224
C 1.5785 0.0407 -0.3901
H 0.8278 -2.6664 1.6310
H -0.3246 -1.7476 -2.3186
O -1.3690 4.7163 0.2526
H -0.5447 3.1822 1.9073
H 2.2890 -1.5420 1.5795
C 1.3150 -1.8076 1.1990
H -0.8669 -3.2952 0.0065

Rotational constants (GHz): 1.770, 0.471, 0.442

**C=C(CO/C=C/[N+](=O)[O-])Oc1ccccc1, C11H11NO4**

27
C11H11NO4
C 1.7656 -3.7692 -1.1277
C -1.4038 0.9852 0.2310
H -1.9659 0.4245 0.9816
C 2.2814 -1.0475 -0.8238
H -0.1566 -3.3286 -0.2383
C -0.6125 0.0569 -1.9367
O -0.5058 1.8769 0.9003
H -0.0319 -0.6392 -2.5212
H -2.0899 1.5576 -0.3933
H 4.1882 -1.4696 -1.6990
H 1.5668 -4.8253 -1.2392
O -3.9799 3.9397 3.1860
C 0.7970 -2.9418 -0.5672
C -2.3638 2.8658 2.0222
O 0.1269 -0.7840 0.1947
H -1.2249 0.7813 -2.4488
C 2.9836 -3.2414 -1.5400
H -3.1864 2.3088 1.6146
C 3.2392 -1.8814 -1.3868
C -1.0583 2.7389 1.7490
N -2.7742 3.8632 2.9785
O -1.9278 4.5632 3.5197
H 2.4594 0.0101 -0.6913
H -0.3358 3.3766 2.2358
H 3.7334 -3.8868 -1.9741
C -0.5932 0.0573 -0.6042
C 1.0692 -1.5913 -0.4219

Rotational constants (GHz): 1.887, 0.167, 0.164

**C=C(CO/C=C/[N+](=O)[O-])[N+](=O)[O-], C5H6N2O5**

18
C5H6N2O5
O -1.6316 -1.5474 -3.4989
O 0.6058 -0.5850 0.4744
N -1.4071 -0.7600 -2.5983
N 0.8718 2.2127 2.8280
O 0.4165 3.3431 2.9449
H 0.1051 0.8244 -0.9546
H 1.5923 -0.1971 2.1924
O -1.8897 0.3641 -2.5034
C 0.9025 0.2370 1.4852
O 1.6505 1.6857 3.6115
C -0.4901 -1.1498 -1.5205
C 0.4330 1.4761 1.6656
C 0.0643 -2.3528 -1.5451
H -1.2512 0.1772 -0.0246
C -0.3001 -0.0789 -0.4949
H -0.1602 -3.0323 -2.3515
H -0.2496 2.0276 1.0460
H 0.7378 -2.6448 -0.7562

Rotational constants (GHz): 2.696, 0.343, 0.305